**Molecules in contact, calculated (isolated molecules, best geometry found, against the relaxed molecules far apart, ±0.004 eV)**

pair,interaction energy (eV),closest contact
CCC[P@@H]S with CC=O,-0.152,H···O 2.19 Å
C[O-] with N#N,-0.195,H···N 2.48 Å
O=C(O)CCBr with C#N,-0.229,O···H 2.06 Å
CC(=O)OCCl with O=c1cccc[nH]1,-0.440,O···H 1.92 Å